## Reaction energies, calculated (gas phase, 298.15 K, ±0.6 kcal/mol)

reaction: type | reaction enthalpy (kcal/mol)
CC(C)c1cccc2ccc(CN)cc12 + ClCl (chlorine) → CC(CCl)c1cccc2ccc(CN)cc12 + Cl (hydrogen chloride): chlorination of a saturated carbon | -29.4
CC(C)c1cccc2ccc(CN)cc12 + O[N+](=O)[O-] (nitric acid) → CC(C)c1cc([N+](=O)[O-])cc2ccc(CN)cc12 + O (water): nitration of the aromatic ring with nitric acid | -31.4
CC(C)c1cccc2ccc(CN)cc12 + ClCl (chlorine) → CC(C)c1cc(Cl)cc2ccc(CN)cc12 + Cl (hydrogen chloride): chlorination of the aromatic ring | -30.0
CC(C)c1cccc2ccc(CN)cc12 + C (methane) → CC (ethane) + CCc1cccc2ccc(CN)cc12: exchange of groups with methane | 3.0
CC(C)c1cccc2ccc(CN)cc12 + ClCl (chlorine) → CC(C)(Cl)c1cccc2ccc(CN)cc12 + Cl (hydrogen chloride): chlorination of a saturated carbon | -28.9
CC(C)c1cccc2ccc(CN)cc12 + O[N+](=O)[O-] (nitric acid) → CC(C)c1ccc([N+](=O)[O-])c2ccc(CN)cc12 + O (water): nitration of the aromatic ring with nitric acid | -27.4
CC(C)c1cccc2ccc(CN)cc12 + ClCl (chlorine) → CC(C)c1cccc2c(Cl)cc(CN)cc12 + Cl (hydrogen chloride): chlorination of the aromatic ring | -29.4
COOC(C)CC(=O)O + [H][H] (hydrogen) → CC(O)CC(=O)O + CO (methanol): reduction of the peroxide with hydrogen | -69.5
COOC(C)CC(=O)O + C (methane) → CCC(C)OOC + O=CO (formic acid): exchange of groups with methane | 9.9
COOC(C)CC(=O)O + CN (methylamine) → CNC(=O)CC(C)OOC + O (water): condensation of the acid with methylamine | -7.4
COOC(C)CC(=O)O + CO (methanol) → COOC(C)CC(=O)OC + O (water): esterification with methanol | -5.2
COOC(C)CC(=O)O + ClCl (chlorine) → COOC(C)C(Cl)C(=O)O + Cl (hydrogen chloride): chlorination of a saturated carbon | -25.3
COOC(C)CC(=O)O → COOC(C)C + O=C=O (carbon dioxide): loss of carbon dioxide | -6.9
COOC(C)CC(=O)O + ClCl (chlorine) → COOC(C)(Cl)CC(=O)O + Cl (hydrogen chloride): chlorination of a saturated carbon | -31.7
O=Cc1c[nH]c(Cl)n1 + [H][H] (hydrogen) → OCc1c[nH]c(Cl)n1: hydrogenation of the C=O bond | -15.2
O=Cc1c[nH]c(Cl)n1 + CN (methylamine) → CN=Cc1c[nH]c(Cl)n1 + O (water): imine formation with methylamine | -5.4
O=Cc1c[nH]c(Cl)n1 + O[N+](=O)[O-] (nitric acid) → O=Cc1nc(Cl)[nH]c1[N+](=O)[O-] + O (water): nitration of the aromatic ring with nitric acid | -20.7
O=Cc1c[nH]c(Cl)n1 + C#N (hydrogen cyanide) → N#CC(O)c1c[nH]c(Cl)n1: addition of hydrogen cyanide to the carbonyl group | -10.2
O=Cc1c[nH]c(Cl)n1 + ClCl (chlorine) → O=Cc1nc(Cl)[nH]c1Cl + Cl (hydrogen chloride): chlorination of the aromatic ring | -24.2
O=Cc1c[nH]c(Cl)n1 + NO (hydroxylamine) → ON=Cc1c[nH]c(Cl)n1 + O (water): oxime formation | -13.9
O=Cc1c[nH]c(Cl)n1 + C (methane) → C=O (formaldehyde) + Cc1c[nH]c(Cl)n1: exchange of groups with methane | 11.4
O=Cc1c[nH]c(Cl)n1 + OO (hydrogen peroxide) → O=C(O)c1c[nH]c(Cl)n1 + O (water): oxidation of the C(=O)-H group with hydrogen peroxide | -86.9